# Bond dissociation enthalpies of C#CC1CC(C#N)CCC1NC(C)=O, computed (isolated molecules, 298.15 K, ±0.03 eV)

bond: radicals formed | bond dissociation enthalpy (eV)
- C-H: [C]#CC1CC(C#N)CCC1NC(C)=O + hydrogen atom ([H]) | 5.757
- C-C: [C]#C + CC(=O)NC1[CH]CC(C#N)CC1 | 5.439
- C-C: C#CC1C[CH]CCC1NC(C)=O + [C]#N | 5.218
- N-H: C#CC1CC(C#N)CCC1[N]C(C)=O + hydrogen atom ([H]) | 4.694
- C-H: C#CC1[CH]C(C#N)CCC1NC(C)=O + hydrogen atom ([H]) | 4.413
- C-H: C#CC1CC(C#N)[CH]CC1NC(C)=O + hydrogen atom ([H]) | 4.347
- C-H: C#CC1CC(C#N)C[CH]C1NC(C)=O + hydrogen atom ([H]) | 4.344
- C-H: C#CC1CC(C#N)CCC1NC([CH2])=O + hydrogen atom ([H]) | 4.270
- C-N: C#CC1[CH]CCC(C#N)C1 + CC([NH])=O | 4.258
- C-N: C#CC1CC(C#N)CCC1[NH] + acetyl radical (C[C]=O) | 4.248
- C-H: C#CC1CC(C#N)CC[C]1NC(C)=O + hydrogen atom ([H]) | 4.154
- C-H: C#CC1C[C](C#N)CCC1NC(C)=O + hydrogen atom ([H]) | 3.957
- C-C: C#CC1CC(C#N)CCC1N[C]=O + methyl radical ([CH3]) | 3.862
- C-H: C#C[C]1CC(C#N)CCC1NC(C)=O + hydrogen atom ([H]) | 3.835